## Calculated reaction energies (isolated molecules, 298.15 K, ±0.6 kcal/mol)

{"reaction": "O=[N+]([O-])NC1C=CCC1 + O (water) = O=[N+]([O-])NC1CCCC1O", "reaction_enthalpy_kcal_per_mol": -9.9}
{"reaction": "O=C1CCCC1N[N+](=O)[O-] + [H][H] (hydrogen) = O=[N+]([O-])NC1CCCC1O", "reaction_enthalpy_kcal_per_mol": -14.0}
{"reaction": "O=[N+]([O-])NC1(Cl)CCCC1O + Cl (hydrogen chloride) = O=[N+]([O-])NC1CCCC1O + ClCl (chlorine)", "reaction_enthalpy_kcal_per_mol": 30.6}
{"reaction": "O=[N+]([O-])NC1C(O)CCC1Cl + Cl (hydrogen chloride) = O=[N+]([O-])NC1CCCC1O + ClCl (chlorine)", "reaction_enthalpy_kcal_per_mol": 30.4}
{"reaction": "O=[N+]([O-])NC1=CCCC1 + O (water) = O=[N+]([O-])NC1CCCC1O", "reaction_enthalpy_kcal_per_mol": -10.0}
{"reaction": "FC(F)(F)C1=CCCC1 + O (water) = OC1CCCC1C(F)(F)F", "reaction_enthalpy_kcal_per_mol": -10.4}
{"reaction": "FC(F)(F)C1C=CCC1 + O (water) = OC1CCCC1C(F)(F)F", "reaction_enthalpy_kcal_per_mol": -8.9}
{"reaction": "OC1CCC(Cl)C1C(F)(F)F + Cl (hydrogen chloride) = OC1CCCC1C(F)(F)F + ClCl (chlorine)", "reaction_enthalpy_kcal_per_mol": 28.4}
{"reaction": "O=C1CCCC1C(F)(F)F + [H][H] (hydrogen) = OC1CCCC1C(F)(F)F", "reaction_enthalpy_kcal_per_mol": -15.8}
{"reaction": "CC1CCCC1O + FC(F)F (fluoroform) = OC1CCCC1C(F)(F)F + C (methane)", "reaction_enthalpy_kcal_per_mol": -10.2}
{"reaction": "OC1C(Cl)CCC1C(F)(F)F + Cl (hydrogen chloride) = OC1CCCC1C(F)(F)F + ClCl (chlorine)", "reaction_enthalpy_kcal_per_mol": 30.9}
{"reaction": "CC(C)C1CCCC1O = OC1CCCC1C1CC1 + [H][H] (hydrogen)", "reaction_enthalpy_kcal_per_mol": 37.1}
{"reaction": "O=C1CCCC1C1CC1 + [H][H] (hydrogen) = OC1CCCC1C1CC1", "reaction_enthalpy_kcal_per_mol": -12.7}
{"reaction": "C1=C(C2CC2)CCC1 + O (water) = OC1CCCC1C1CC1", "reaction_enthalpy_kcal_per_mol": -7.2}
{"reaction": "OC1(Cl)CCCC1C1CC1 + Cl (hydrogen chloride) = OC1CCCC1C1CC1 + ClCl (chlorine)", "reaction_enthalpy_kcal_per_mol": 36.6}
{"reaction": "OC1CC(Cl)CC1C1CC1 + Cl (hydrogen chloride) = OC1CCCC1C1CC1 + ClCl (chlorine)", "reaction_enthalpy_kcal_per_mol": 31.2}
{"reaction": "C1=CC(C2CC2)CC1 + O (water) = OC1CCCC1C1CC1", "reaction_enthalpy_kcal_per_mol": -8.9}
{"reaction": "CCCC1CCCC1O = OC1CCCC1C1CC1 + [H][H] (hydrogen)", "reaction_enthalpy_kcal_per_mol": 35.6}